Calculated positions (pm) and forces (nN, ±0.014), distorted molecules. Atoms in the order of the SMILES, hydrogens last

O=C(CC(F)F)O/N=C/C1CCC1:

Energy above the relaxed shape: 1637 zJ

Positions:
O1 -275.0 -7.0 -300.4
C2 -184.6 -27.3 -245.5
C3 -7.7 -41.3 -293.5
C4 -38.1 -61.0 -453.3
F5 67.9 -157.7 -506.8
F6 -48.2 62.9 -496.5
O7 -176.2 6.1 -95.0
N8 -32.3 2.5 -42.8
C9 -60.4 18.0 75.8
C10 69.8 22.3 179.5
C11 79.9 139.2 273.6
C12 137.2 25.9 400.9
C13 40.4 -84.4 294.9
H14 43.2 41.2 -271.7
H15 2.0 -145.5 -266.2
H16 -130.7 -130.6 -467.0
H17 -152.0 44.7 129.1
H18 159.0 -10.4 114.1
H19 -12.1 182.0 298.7
H20 169.1 223.1 241.6
H21 95.8 52.4 471.3
H22 239.8 15.8 380.9
H23 87.0 -152.9 298.4
H24 -48.3 -63.5 338.6

Forces:
O1 -16.578 1.987 -10.240
C2 22.819 1.106 14.085
C3 -11.682 -8.928 -7.501
C4 0.810 -5.362 6.066
F5 -2.790 4.875 0.656
F6 0.657 -0.274 -3.318
O7 0.434 -1.549 -5.158
N8 -4.695 -0.891 -3.539
C9 6.621 2.531 9.259
C10 -3.644 -4.469 -3.226
C11 9.476 -0.110 0.286
C12 4.576 -4.823 -27.525
C13 -7.158 30.980 -0.678
H14 3.568 4.477 2.074
H15 2.211 0.579 1.649
H16 2.405 3.042 -0.473
H17 -0.413 -0.715 -1.232
H18 -1.772 1.437 2.174
H19 -1.985 1.177 0.734
H20 -4.559 -3.338 1.501
H21 -10.403 6.575 21.420
H22 1.693 -0.383 0.885
H23 15.208 -27.032 0.574
H24 -4.796 -0.895 1.530

COC(=O)CC(=O)/C=C(/O)C1CCC1:

Energy above the relaxed shape: 65 zJ

Positions:
C1 -88.8 -463.6 24.9
O2 -148.2 -341.7 78.1
C3 -60.4 -274.6 159.3
O4 47.7 -313.3 188.5
C5 -127.4 -147.0 205.2
C6 -97.3 -30.2 113.8
O7 -188.6 39.6 72.1
C8 42.5 -6.5 85.1
C9 96.8 84.1 3.1
O10 230.7 96.6 -10.5
C11 25.3 182.7 -82.2
C12 43.4 333.7 -51.3
C13 38.0 358.8 -203.9
C14 66.2 211.6 -224.6
H15 2.2 -438.9 -33.6
H16 -65.2 -528.6 101.1
H17 -165.7 -504.1 -42.5
H18 -84.9 -123.2 305.0
H19 -231.1 -157.9 216.5
H20 113.5 -73.3 138.2
H21 276.4 32.5 44.9
H22 -78.9 158.4 -79.4
H23 146.6 347.3 -12.7
H24 -29.6 378.2 15.9
H25 -67.1 383.2 -230.5
H26 100.6 432.6 -244.3
H27 179.6 194.6 -230.8
H28 18.9 159.2 -307.7

Forces:
C1 -1.108 2.986 -3.873
O2 2.153 -0.495 0.410
C3 -4.106 0.424 -0.924
O4 2.050 -0.630 0.314
C5 3.038 0.196 1.549
C6 -1.002 1.032 -0.737
O7 -0.015 -0.363 0.250
C8 1.673 -1.939 1.544
C9 0.443 1.219 -1.354
O10 0.194 -0.174 0.050
C11 -1.408 -0.190 1.116
C12 1.879 -0.493 0.535
C13 -3.599 -0.162 1.410
C14 4.642 -1.117 -1.534
H15 -0.941 -0.234 0.689
H16 0.755 -2.276 2.663
H17 0.582 0.113 0.585
H18 -0.187 -0.129 -0.875
H19 -2.179 -0.338 -0.229
H20 -0.786 0.729 -0.492
H21 -0.181 0.027 0.028
H22 -0.980 -0.165 0.253
H23 -0.999 0.294 -0.234
H24 0.091 0.193 -0.188
H25 0.967 -0.226 -0.029
H26 1.520 1.333 -0.949
H27 -2.400 0.434 -0.301
H28 -0.093 -0.048 0.329